Computed reaction enthalpies from bond strengths (isolated molecules, 298.15 K, bond dissociation enthalpies in kJ/mol, ±1.8 kJ/mol):

CC=C=CSC + ammonia (N) → CSC=C=CCN + hydrogen ([H][H]); broken C-H in CC=C=CSC 369.3, N-H in ammonia (N) 448.6; formed C-N in CSC=C=CCN 304.4, H-H in hydrogen ([H][H]) 435.4; ΔH 817.9 - 739.8 = 78.1 kJ/mol